Bond dissociation enthalpies of CN(C)c1cc(Br)cc(N(C)C)n1 (calculated, isolated molecules, 298.15 K, ±2 kJ/mol)

bond: radicals formed, bond dissociation enthalpy (kJ/mol)
C-N: [CH3] + C[N]c1cc(Br)cc(N(C)C)n1, 309
C-Br: CN(C)c1c[c]cc(N(C)C)n1 + [Br], 344
C-H: [CH2]N(C)c1cc(Br)cc(N(C)C)n1 + [H], 379
C-N: C[N]C + CN(C)c1cc(Br)c[c]n1, 402
C-H: CN(C)c1[c]c(Br)cc(N(C)C)n1 + [H], 477